Computed conformers (isolated molecules, atoms numbered as in the SMILES, hydrogens last, from a machine-learned potential, ±0.1 kcal/mol):

**CC(C)/C=C(\O)CC(C)(C)C**

conformer	shape	energy above the lowest (kcal/mol)
1	C1-C2-C4-C5 -109°; C4-C5-O6-H20 0°; C4-C5-C7-C8 -101°; C5-C7-C8-C9 61°	0.00
2	C1-C2-C4-C5 -110°; C4-C5-O6-H20 -177°; C4-C5-C7-C8 -101°; C5-C7-C8-C9 -59°	0.57
3	C1-C2-C4-C5 62°; C4-C5-O6-H20 -180°; C4-C5-C7-C8 100°; C5-C7-C8-C9 -64°	2.31
4	C1-C2-C4-C5 -65°; C4-C5-O6-H20 0°; C4-C5-C7-C8 101°; C5-C7-C8-C9 -59°	2.41
5	C1-C2-C4-C5 -131°; C4-C5-O6-H20 -1°; C4-C5-C7-C8 0°; C5-C7-C8-C9 -62°	3.23

**NS(=O)(=O)[C@@H]1C[C@@H]2CCC[C@@H]2CCN[C@@H]1C(=O)N[C@H]1CCCO1**

conformer	shape	energy above the lowest (kcal/mol)
1	H24-N1-S2-O3 -121°; N1-S2-C5-C6 -66°; N14-C15-C16-O17 179°; C15-C16-N18-C19 -176°; C16-N18-C19-C20 96°; hydrogen bond N14-H···O4 2.23 Å; hydrogen bond N18-H···N14 2.17 Å	0.00
2	H24-N1-S2-O3 -35°; N1-S2-C5-C6 176°; N14-C15-C16-O17 -174°; C15-C16-N18-C19 175°; C16-N18-C19-C20 76°; hydrogen bond N14-H···O3 2.15 Å	0.08
3	H24-N1-S2-O3 -170°; N1-S2-C5-C6 119°; N14-C15-C16-O17 22°; C15-C16-N18-C19 162°; C16-N18-C19-C20 174°; hydrogen bond N1-H···O23 2.02 Å; hydrogen bond N14-H···O17 2.02 Å; hydrogen bond N18-H···O3 2.24 Å	1.56
4	H24-N1-S2-O3 -119°; N1-S2-C5-C6 -153°; N14-C15-C16-O17 145°; C15-C16-N18-C19 -171°; C16-N18-C19-C20 -58°; hydrogen bond N1-H···O23 1.98 Å; hydrogen bond N18-H···O3 2.03 Å	2.10
5	H24-N1-S2-O3 -33°; N1-S2-C5-C6 60°; N14-C15-C16-O17 158°; C15-C16-N18-C19 178°; C16-N18-C19-C20 98°; hydrogen bond N1-H···O17 2.02 Å	3.60

**NS(=O)(=O)[C@@H]1C[C@@H]2CCC[C@@H]2CCN[C@H]1C(=O)N[C@H]1CCCO1**

conformer	shape	energy above the lowest (kcal/mol)
1	H24-N1-S2-O3 9°; N1-S2-C5-C6 -161°; N14-C15-C16-O17 30°; C15-C16-N18-C19 167°; C16-N18-C19-C20 86°; hydrogen bond N14-H···O17 2.13 Å	0.00
2	H24-N1-S2-O3 138°; N1-S2-C5-C6 -66°; N14-C15-C16-O17 81°; C15-C16-N18-C19 -176°; C16-N18-C19-C20 68°	2.09
3	H24-N1-S2-O3 10°; N1-S2-C5-C6 62°; N14-C15-C16-O17 -26°; C15-C16-N18-C19 169°; C16-N18-C19-C20 162°; hydrogen bond N18-H···O3 1.94 Å	3.10
4	H24-N1-S2-O3 -118°; N1-S2-C5-C6 -158°; N14-C15-C16-O17 40°; C15-C16-N18-C19 173°; C16-N18-C19-C20 135°	3.56

**C#CCNC(=O)[C@@H](N)C(C)=O**

conformer	shape	energy above the lowest (kcal/mol)
1	C2-C3-N4-C5 -134°; C3-N4-C5-O6 -3°; N4-C5-C7-N8 -13°; C5-C7-N8-H17 131°; C5-C7-C9-C10 57°; hydrogen bond N4-H···N8 2.12 Å; hydrogen bond N8-H···O11 2.07 Å	0.00
2	C2-C3-N4-C5 -174°; C3-N4-C5-O6 -1°; N4-C5-C7-N8 -10°; C5-C7-N8-H17 -113°; C5-C7-C9-C10 62°; hydrogen bond N8-H···O11 2.08 Å	0.06
3	C2-C3-N4-C5 131°; C3-N4-C5-O6 1°; N4-C5-C7-N8 -9°; C5-C7-N8-H17 123°; C5-C7-C9-C10 64°; hydrogen bond N4-H···N8 2.10 Å; hydrogen bond N8-H···O11 2.07 Å	0.11
4	C2-C3-N4-C5 142°; C3-N4-C5-O6 -1°; N4-C5-C7-N8 -10°; C5-C7-N8-H17 -117°; C5-C7-C9-C10 62°; hydrogen bond N4-H···N8 2.11 Å; hydrogen bond N8-H···O11 2.07 Å	0.11
5	C2-C3-N4-C5 138°; C3-N4-C5-O6 0°; N4-C5-C7-N8 -13°; C5-C7-N8-H17 -108°; C5-C7-C9-C10 53°; hydrogen bond N4-H···N8 2.13 Å; hydrogen bond N8-H···O11 2.07 Å	0.14